**Calculated proton affinities (gas phase, 298.15 K, machine-learned potential, ±0.019 eV)**

C#CCCCS(C)=O:

{"ion_formed": "C#CCCCS(C)=[OH+]", "atom": "O", "proton_affinity_ev": 9.509}

C#CCCN[N+](=O)[O-]:

{"ion_formed": "C#CCC[NH2+][N+](=O)[O-]", "atom": "N", "proton_affinity_ev": 8.205}

C#CCCO:

{"ion_formed": "C#CCC[OH2+]", "atom": "O", "proton_affinity_ev": 8.140}

C#CCCOC:

{"ion_formed": "C#CCC[OH+]C", "atom": "O", "proton_affinity_ev": 8.515}